## Calculated proton affinities (isolated molecules, 298.15 K, machine-learned potential, ±2 kJ/mol)

### N#Cc1nc(CN)cs1

ion formed	atom	proton affinity (kJ/mol)
N#Cc1nc(C[NH3+])cs1	N	901.7
N#Cc1[nH+]c(CN)cs1	N	889.2
[NH+]#Cc1nc(CN)cs1	N	799.9

### C=CC(OC=N)C(C)C

ion formed	atom	proton affinity (kJ/mol)
C=CC(OC=[NH2+])C(C)C	N	944.1
C=CC([OH+]C=N)C(C)C	O	788.5

### C=CC(=O)C(=O)CN

ion formed	atom	proton affinity (kJ/mol)
C=CC(=O)C(=O)C[NH3+]	N	899.5